## Proton affinities (computed, isolated molecules, 298.15 K, ±0.5 kcal/mol)

### NC=C=CCC(N)=O

ion formed	atom	proton affinity (kcal/mol)
NC(=O)CC=C=C[NH3+]	N	226.8
NC=C=CCC(N)=[OH+]	O	221.9

### CC(=O)OC1COC(C(F)(F)F)C1

ion formed	atom	proton affinity (kcal/mol)
CC(=[OH+])OC1COC(C(F)(F)F)C1	O	200.2
CC(=O)[OH+]C1COC(C(F)(F)F)C1	O	182.0